Reaction thermochemistry (computed, isolated molecules, 298.15 K, machine-learned potential, ±0.6 kcal/mol)

reaction: type; ΔH (kcal/mol); ΔG (kcal/mol)
NC(=O)C1CC1C(=O)O + chlorine, ClCl ⇌ NC(=O)C1C(Cl)C1C(=O)O + hydrogen chloride, Cl: chlorination of a saturated carbon; -24.1; -23.5
NC(=O)C1CC1C(=O)O + methane, C ⇌ CC1CC1C(N)=O + formic acid, O=CO: exchange of groups with methane; 11.1; 9.3
NC1CC1C(=O)O + methylamine, CN ⇌ CNC(=O)C1CC1N + water, O: condensation of the acid with methylamine; -5.4; -4.2
NC1CC1C(=O)O + chlorine, ClCl ⇌ NC1(Cl)CC1C(=O)O + hydrogen chloride, Cl: chlorination of a saturated carbon; -28.9; -28.1